Vibrations (computed, isolated molecules, harmonic):

N#Cc1cnc(OC(=O)[C@H]2CCC[C@H](F)N2)[nH]1, C10H11FN4O2:

Frequencies (harmonic, cm-1): 27, 32, 58, 78, 100, 124, 141, 160, 210, 257, 261, 323, 347, 392, 396, 443, 484, 496, 499, 553, 573, 588, 604, 664, 686, 722, 727, 749, 801, 830, 872, 883, 906, 942, 954, 1006, 1011, 1043, 1064, 1084, 1092, 1137, 1160, 1176, 1200, 1211, 1226, 1265, 1289, 1306, 1341, 1357, 1363, 1379, 1388, 1389, 1398, 1432, 1478, 1491, 1496, 1503, 1508, 1539, 1603, 1800, 2282, 3026, 3039, 3050, 3064, 3091, 3098, 3102, 3107, 3276, 3580, 3631
Zero-point energy: 568.0 kJ/mol
Entropy at 298.15 K (vibrations below 60 cm^-1 counted as 60): 514.1 J/(mol K)
Rotational constants (GHz): 1.458, 0.186, 0.176

N#Cc1cnc(OC(=O)[C@H]2CCC[C@@H](F)N2)[nH]1, C10H11FN4O2:

Frequencies (harmonic, cm-1): 26, 36, 73, 94, 106, 120, 150, 171, 225, 252, 320, 330, 369, 390, 405, 437, 485, 532, 534, 554, 580, 604, 627, 668, 693, 723, 750, 762, 810, 842, 852, 871, 902, 912, 940, 956, 1011, 1050, 1062, 1077, 1097, 1136, 1171, 1175, 1186, 1206, 1229, 1244, 1301, 1306, 1334, 1355, 1369, 1379, 1389, 1399, 1401, 1440, 1478, 1488, 1496, 1508, 1531, 1542, 1604, 1805, 2281, 3051, 3057, 3062, 3064, 3107, 3115, 3116, 3121, 3276, 3562, 3629
Zero-point energy: 570.1 kJ/mol
Entropy at 298.15 K (vibrations below 60 cm^-1 counted as 60): 504.9 J/(mol K)
Rotational constants (GHz): 1.122, 0.247, 0.236

O=C(C[C@]1(Br)CS[C@]2(NO)CNCC[C@H]12)c1ccccc1, C15H19BrN2O2S:

Frequencies (harmonic, cm-1): 17, 31, 50, 78, 84, 109, 132, 139, 152, 164, 192, 200, 231, 248, 278, 296, 314, 317, 329, 374, 405, 407, 415, 419, 451, 467, 480, 517, 564, 577, 601, 624, 676, 690, 702, 729, 754, 766, 791, 829, 844, 863, 870, 882, 900, 924, 942, 970, 976, 998, 998, 1009, 1016, 1018, 1024, 1050, 1050, 1087, 1098, 1105, 1111, 1147, 1155, 1174, 1175, 1179, 1199, 1221, 1243, 1248, 1257, 1282, 1293, 1319, 1332, 1345, 1349, 1352, 1363, 1384, 1395, 1408, 1427, 1442, 1476, 1483, 1489, 1492, 1495, 1498, 1515, 1529, 1629, 1648, 1749, 2950, 2994, 3038, 3043, 3077, 3086, 3087, 3092, 3093, 3103, 3177, 3183, 3192, 3200, 3208, 3214, 3473, 3544, 3828
Zero-point energy: 858.9 kJ/mol
Entropy at 298.15 K (vibrations below 60 cm^-1 counted as 60): 599.9 J/(mol K)
Rotational constants (GHz): 0.363, 0.157, 0.137